# Bond strengths of NCc1ccc2ccc(Cl)cc2n1 (calculated, isolated molecules, 298.15 K, from a machine-learned potential, ±0.6 kcal/mol)

bond: radicals formed; bond dissociation enthalpy (kcal/mol)
C-H: N[CH]c1ccc2ccc(Cl)cc2n1 + [H]; 74.7
C-N: [NH2] + [CH2]c1ccc2ccc(Cl)cc2n1; 74.8
C-C: [CH2]N + Clc1ccc2cc[c]nc2c1; 91.8
C-Cl: NCc1ccc2cc[c]cc2n1 + [Cl]; 96.8
N-H: [NH]Cc1ccc2ccc(Cl)cc2n1 + [H]; 99.9
C-H: NCc1c[c]c2ccc(Cl)cc2n1 + [H]; 112.4
C-H: NCc1[c]cc2ccc(Cl)cc2n1 + [H]; 113.0
C-H: NCc1ccc2[c]cc(Cl)cc2n1 + [H]; 113.0
C-H: NCc1ccc2c[c]c(Cl)cc2n1 + [H]; 114.8
C-H: NCc1ccc2ccc(Cl)[c]c2n1 + [H]; 116.5